Vibrations, computed (gas phase, harmonic):

O=C(Oc1ccccc1)[C@H]1CCCNNC1, C12H16N2O2

Harmonic vibrations (cm^-1): 16, 31, 46, 65, 115, 154, 178, 226, 246, 281, 320, 358, 377, 409, 418, 436, 504, 511, 579, 589, 622, 699, 711, 741, 765, 775, 803, 835, 840, 865, 885, 914, 921, 940, 966, 981, 1002, 1004, 1022, 1044, 1059, 1077, 1092, 1095, 1126, 1162, 1172, 1175, 1186, 1211, 1235, 1238, 1255, 1292, 1322, 1331, 1342, 1348, 1354, 1372, 1392, 1398, 1426, 1488, 1489, 1491, 1494, 1503, 1508, 1530, 1531, 1644, 1649, 1806, 2980, 3020, 3036, 3045, 3063, 3076, 3078, 3084, 3095, 3187, 3195, 3206, 3213, 3218, 3447, 3534
Zero-point energy: 7.405 eV
Entropy at 298.15 K (vibrations below 60 cm^-1 counted as 60): 496.7 J/(mol K)
Rotational constants (GHz): 1.701, 0.220, 0.216

O=C(Oc1ccccc1)[C@H]1Oc2oncc21, C11H7NO4

Harmonic vibrations (cm^-1): 6, 16, 42, 59, 84, 142, 200, 271, 281, 396, 416, 423, 493, 507, 523, 585, 622, 650, 689, 700, 702, 737, 763, 796, 815, 841, 850, 896, 897, 923, 954, 982, 988, 1005, 1022, 1044, 1095, 1097, 1173, 1178, 1183, 1189, 1229, 1290, 1320, 1331, 1348, 1378, 1446, 1492, 1497, 1529, 1644, 1650, 1684, 1813, 3165, 3190, 3198, 3207, 3214, 3219, 3255
Zero-point energy: 4.422 eV
Entropy at 298.15 K (vibrations below 60 cm^-1 counted as 60): 476.0 J/(mol K)
Rotational constants (GHz): 1.371, 0.281, 0.261

O=C(Oc1ccccc1)[C@H]1SC[C@H]2[C@H]3CCCC[C@@H]3CC[C@H]2S1, C19H24O2S2

Harmonic vibrations (cm^-1): 13, 25, 33, 63, 74, 88, 122, 125, 140, 180, 189, 212, 231, 244, 255, 266, 291, 303, 324, 353, 362, 392, 411, 418, 421, 491, 506, 530, 539, 558, 574, 622, 634, 662, 700, 732, 743, 765, 773, 779, 788, 825, 832, 837, 842, 861, 863, 878, 904, 922, 930, 937, 965, 969, 982, 989, 1004, 1019, 1021, 1034, 1044, 1056, 1078, 1095, 1099, 1107, 1123, 1129, 1148, 1156, 1171, 1172, 1178, 1184, 1196, 1216, 1219, 1232, 1261, 1265, 1273, 1287, 1296, 1304, 1314, 1325, 1326, 1330, 1331, 1348, 1354, 1365, 1369, 1377, 1385, 1389, 1397, 1403, 1420, 1470, 1491, 1491, 1494, 1497, 1506, 1509, 1517, 1529, 1644, 1649, 1805, 2980, 3001, 3010, 3015, 3024, 3031, 3032, 3036, 3042, 3054, 3063, 3067, 3070, 3072, 3080, 3094, 3098, 3110, 3133, 3187, 3196, 3206, 3214, 3220
Zero-point energy: 10.843 eV
Entropy at 298.15 K (vibrations below 60 cm^-1 counted as 60): 616.2 J/(mol K)
Rotational constants (GHz): 0.471, 0.113, 0.105

O=C(Oc1ccccc1)[C@H]1SC[C@@H]2[C@H]3CCCC[C@H]3CC[C@H]2S1, C19H24O2S2

Harmonic vibrations (cm^-1): 10, 21, 26, 57, 65, 75, 100, 118, 141, 165, 214, 230, 241, 270, 288, 295, 307, 336, 346, 378, 386, 392, 409, 418, 426, 466, 488, 505, 549, 562, 586, 622, 634, 653, 699, 719, 726, 761, 772, 778, 801, 813, 819, 842, 846, 855, 867, 872, 892, 920, 923, 944, 962, 964, 982, 998, 1003, 1011, 1021, 1039, 1045, 1054, 1064, 1092, 1095, 1107, 1109, 1121, 1143, 1148, 1157, 1168, 1172, 1174, 1185, 1214, 1229, 1233, 1242, 1259, 1268, 1288, 1297, 1303, 1316, 1321, 1326, 1332, 1341, 1349, 1362, 1370, 1377, 1379, 1382, 1383, 1393, 1404, 1411, 1474, 1491, 1491, 1493, 1495, 1502, 1504, 1511, 1529, 1643, 1649, 1818, 2988, 3002, 3016, 3021, 3024, 3026, 3028, 3036, 3038, 3055, 3068, 3070, 3075, 3078, 3081, 3089, 3092, 3094, 3142, 3187, 3196, 3206, 3213, 3222
Zero-point energy: 10.841 eV
Entropy at 298.15 K (vibrations below 60 cm^-1 counted as 60): 616.2 J/(mol K)
Rotational constants (GHz): 0.502, 0.102, 0.101

O=C(Oc1ccccc1)N1C[C@H]2CCCC[C@H]2N1, C14H18N2O2

Harmonic vibrations (cm^-1): 22, 29, 60, 65, 95, 135, 172, 193, 225, 280, 288, 332, 338, 374, 390, 418, 434, 485, 500, 531, 607, 622, 640, 670, 700, 745, 768, 784, 789, 822, 840, 843, 863, 873, 882, 922, 926, 957, 971, 980, 1000, 1017, 1019, 1021, 1045, 1058, 1065, 1090, 1095, 1111, 1116, 1162, 1171, 1179, 1185, 1188, 1200, 1255, 1258, 1275, 1287, 1319, 1322, 1337, 1348, 1349, 1359, 1370, 1378, 1392, 1400, 1405, 1415, 1484, 1490, 1493, 1496, 1503, 1513, 1529, 1532, 1643, 1649, 1774, 3012, 3018, 3025, 3030, 3042, 3055, 3065, 3079, 3082, 3083, 3089, 3105, 3185, 3193, 3205, 3213, 3226, 3467
Zero-point energy: 8.371 eV
Entropy at 298.15 K (vibrations below 60 cm^-1 counted as 60): 517.1 J/(mol K)
Rotational constants (GHz): 1.323, 0.183, 0.171

O=C(Oc1ccccc1)N1C[C@H]2CCCC[C@@H]2N1, C14H18N2O2

Harmonic vibrations (cm^-1): 22, 26, 60, 72, 103, 142, 184, 200, 237, 271, 284, 323, 342, 367, 392, 418, 437, 474, 496, 511, 575, 611, 614, 628, 699, 735, 763, 774, 800, 839, 842, 851, 855, 870, 880, 924, 944, 960, 980, 983, 995, 1000, 1021, 1045, 1068, 1080, 1088, 1096, 1106, 1127, 1137, 1161, 1171, 1185, 1186, 1195, 1214, 1242, 1256, 1281, 1284, 1321, 1323, 1328, 1339, 1349, 1352, 1375, 1378, 1386, 1403, 1412, 1418, 1490, 1491, 1492, 1496, 1499, 1509, 1528, 1532, 1643, 1650, 1774, 2993, 3005, 3020, 3023, 3027, 3031, 3050, 3080, 3083, 3087, 3091, 3114, 3186, 3195, 3206, 3213, 3227, 3446
Zero-point energy: 8.368 eV
Entropy at 298.15 K (vibrations below 60 cm^-1 counted as 60): 515.6 J/(mol K)
Rotational constants (GHz): 1.357, 0.173, 0.166